Calculated reaction thermochemistry (isolated molecules, 298.15 K, ±1.8 kJ/mol)

reaction: ΔH (kJ/mol)
NN=CCF + C (methane) ⇌ C=NN + CCF: 18.1
NN=CCF + [H][H] (hydrogen) ⇌ NNCCF: -69.2
NN=CCF + C (methane) ⇌ CC=NN + CF (fluoromethane): 15.4
NN=CCF + ClCl (chlorine) ⇌ NN=CC(F)Cl + Cl (hydrogen chloride): -127.5
NN=CCO + ClCl (chlorine) ⇌ NN=CC(O)Cl + Cl (hydrogen chloride): -139.1
NN=CCO + C (methane) ⇌ CC=NN + CO (methanol): 24.0
NN=CCO ⇌ NN=CC=O + [H][H] (hydrogen): 61.8
NN=CCO + [H][H] (hydrogen) ⇌ NNCCO: -67.4
NN=CCl + [H][H] (hydrogen) ⇌ NNCCl: -72.4
NN=CF + [H][H] (hydrogen) ⇌ NNCF: -75.4
NN=CO + [H][H] (hydrogen) ⇌ NNCO: -41.5
NN=COC(F)(F)F + [H][H] (hydrogen) ⇌ NNCOC(F)(F)F: -74.8